## Electron affinities of radicals, computed (gas phase, 298.15 K, from a machine-learned potential, ±2 kJ/mol)

radical: anion; electron affinity (kJ/mol)
C[N]C1(NC(C)=O)CC1: C[N-]C1(NC(C)=O)CC1; 130
CNC1([N]C(C)=O)CC1: CNC1([N-]C(C)=O)CC1; 253
[CH2]C(=O)NC1(NC)CC1: [CH2-]C(=O)NC1(NC)CC1; 168